Computed conformers (gas phase, atoms numbered as in the SMILES, hydrogens last, ±0.1 kcal/mol)

**C[C@H]1CCC[C@@H](NN)C1**

conformer: shape, energy above the lowest (kcal/mol)
1: C5-C6-N7-N8 -165°; C6-N7-N8-H22 -87°; C1 on C2 equatorial; N7 on C6 equatorial, 0.00
2: C5-C6-N7-N8 -167°; C6-N7-N8-H22 87°; C1 on C2 equatorial; N7 on C6 equatorial, 0.80
3: C5-C6-N7-N8 -60°; C6-N7-N8-H22 89°; C1 on C2 equatorial; N7 on C6 equatorial, 1.02
4: C5-C6-N7-N8 67°; C6-N7-N8-H22 -86°; C1 on C2 equatorial; N7 on C6 equatorial, 1.71

**C[C@H]1CCC[C@H](NO)[C@H]1[C@@H](NO)c1cnccn1**

1: C5-C6-N7-O8 -53°; C6-N7-O8-H31 -98°; C6-C9-C10-N11 -67°; C9-C10-N11-O12 -49°; C10-N11-O12-H35 -127°; C1 on C2 axial; N7 on C6 equatorial; C10 on C9 equatorial; hydrogen bond O8-H···O12 1.94 Å, 0.00
2: C5-C6-N7-O8 71°; C6-N7-O8-H31 -123°; C6-C9-C10-N11 56°; C9-C10-N11-O12 -154°; C10-N11-O12-H35 -128°; C1 on C2 axial; N7 on C6 equatorial; C10 on C9 equatorial, 1.41
3: C5-C6-N7-O8 180°; C6-N7-O8-H31 -122°; C6-C9-C10-N11 -142°; C9-C10-N11-O12 -161°; C10-N11-O12-H35 -123°; C1 on C2 equatorial; N7 on C6 axial; C10 on C9 axial, 1.82
4: C5-C6-N7-O8 178°; C6-N7-O8-H31 -123°; C6-C9-C10-N11 -61°; C9-C10-N11-O12 -159°; C10-N11-O12-H35 -126°; C1 on C2 equatorial; N7 on C6 axial; C10 on C9 axial, 2.38
5: C5-C6-N7-O8 -71°; C6-N7-O8-H31 130°; C6-C9-C10-N11 -61°; C9-C10-N11-O12 -66°; C10-N11-O12-H35 103°; hydrogen bond O12-H···O8 1.98 Å, 4.21

**C[C@H]1CCC[C@H](NO)[C@@H]1[C@@H](NO)c1cnccn1**

1: C5-C6-N7-O8 179°; C6-N7-O8-H31 92°; C6-C9-C10-N11 58°; C9-C10-N11-O12 -101°; C10-N11-O12-H35 88°; C1 on C2 axial; N7 on C6 equatorial; C10 on C9 axial, 0.00
2: C5-C6-N7-O8 -180°; C6-N7-O8-H31 95°; C6-C9-C10-N11 56°; C9-C10-N11-O12 -97°; C10-N11-O12-H35 88°; C1 on C2 axial; N7 on C6 equatorial; C10 on C9 axial, 0.27
3: C5-C6-N7-O8 66°; C6-N7-O8-H31 113°; C6-C9-C10-N11 -76°; C9-C10-N11-O12 -175°; C10-N11-O12-H35 125°; C1 on C2 equatorial; N7 on C6 axial; C10 on C9 equatorial, 1.77
4: C5-C6-N7-O8 57°; C6-N7-O8-H31 123°; C6-C9-C10-N11 -77°; C9-C10-N11-O12 -174°; C10-N11-O12-H35 -69°; C1 on C2 equatorial; N7 on C6 axial; C10 on C9 equatorial; hydrogen bond O12-H···N18 2.12 Å, 2.01

**C[C@H]1CCC[C@@H](NO)[C@H]1[C@H](NO)c1cnccn1**

1: C5-C6-N7-O8 177°; C6-N7-O8-H31 -95°; C6-C9-C10-N11 -49°; C9-C10-N11-O12 93°; C10-N11-O12-H35 -93°; C1 on C2 equatorial; N7 on C6 equatorial; C10 on C9 axial, 0.00
2: C5-C6-N7-O8 -167°; C6-N7-O8-H31 -90°; C6-C9-C10-N11 18°; C9-C10-N11-O12 -90°; C10-N11-O12-H35 72°; C1 on C2 equatorial; N7 on C6 equatorial; C10 on C9 axial; hydrogen bond O8-H···N18 1.90 Å, 0.20
3: C5-C6-N7-O8 -176°; C6-N7-O8-H31 -99°; C6-C9-C10-N11 -56°; C9-C10-N11-O12 175°; C10-N11-O12-H35 118°; C1 on C2 equatorial; N7 on C6 equatorial; C10 on C9 axial, 2.30
4: C5-C6-N7-O8 -64°; C6-N7-O8-H31 -120°; C6-C9-C10-N11 -56°; C9-C10-N11-O12 180°; C10-N11-O12-H35 -123°; C1 on C2 axial; N7 on C6 axial; C10 on C9 equatorial, 2.40
5: C5-C6-N7-O8 -160°; C6-N7-O8-H31 -137°; C6-C9-C10-N11 -58°; C9-C10-N11-O12 174°; C10-N11-O12-H35 -119°; C1 on C2 axial; N7 on C6 axial; C10 on C9 equatorial, 3.46

**C[C@H]1CCC[C@H](O)CC1**

1: C5-C6-O7-H21 61°, 0.00
2: C5-C6-O7-H21 -172°, 0.10
3: C5-C6-O7-H21 -69°, 0.59
4: C5-C6-O7-H21 -173°, 0.83
5: C5-C6-O7-H21 53°, 1.02

**C[C@H]1CCC[C@H](OC(=O)[C@H]2[C@@H](C)CCC[C@@H]2F)C1**

1: C5-C6-O7-C8 83°; C6-O7-C8-O9 2°; O7-C8-C10-C11 84°; C1 on C2 axial; O7 on C6 equatorial; C8 on C10 equatorial; C12 on C11 axial; F17 on C16 equatorial, 0.00
2: C5-C6-O7-C8 157°; C6-O7-C8-O9 1°; O7-C8-C10-C11 -98°; C1 on C2 axial; O7 on C6 equatorial; C8 on C10 equatorial; C12 on C11 axial; F17 on C16 equatorial, 0.35
3: C5-C6-O7-C8 81°; C6-O7-C8-O9 1°; O7-C8-C10-C11 -101°; C1 on C2 axial; O7 on C6 equatorial; C8 on C10 equatorial; C12 on C11 axial; F17 on C16 equatorial, 0.44
4: C5-C6-O7-C8 159°; C6-O7-C8-O9 -1°; O7-C8-C10-C11 143°, 4.03
5: C5-C6-O7-C8 76°; C6-O7-C8-O9 1°; O7-C8-C10-C11 79°, 4.23